Computed conformers of O=C(c1cnsc1)[C@H]1CC[C@@]23CCS[C@H]2NCC[C@H]13 (gas phase, atoms numbered as in the SMILES, hydrogens last, ±0.004 eV)

conformer: shape, energy above the lowest (eV)
1: O1-C2-C3-C4 179°; O1-C2-C8-C9 -103°, 0.000
2: O1-C2-C3-C4 3°; O1-C2-C8-C9 -28°, 0.003
3: O1-C2-C3-C4 -177°; O1-C2-C8-C9 -23°, 0.065
4: O1-C2-C3-C4 1°; O1-C2-C8-C9 -104°, 0.067